# Computed bonds broken and formed (isolated molecules, 298.15 K, bond dissociation enthalpies in kJ/mol, from a machine-learned potential, ±2 kJ/mol)

C=CC(CC(C)=O)N=C=O + OO (hydrogen peroxide) → C=CC(CO)N=C=O + CC(=O)O (acetic acid); broken C-C in C=CC(CC(C)=O)N=C=O 357, O-O in OO (hydrogen peroxide) 210; formed C-O in C=CC(CO)N=C=O 405, C-O in CC(=O)O (acetic acid) 457; ΔH 567 - 862 = -295 kJ/mol